**Bond dissociation enthalpies, computed (isolated molecules, 298.15 K, some bonds left out, from a machine-learned potential, ±0.02 eV)**

**C=C(C)CC(OC)(OC)c1ccccc1**

bond,radicals formed,bond dissociation enthalpy (eV)
C-C,[CH2]C(=C)C + CO[C](OC)c1ccccc1,2.865
C-O,C=C(C)C[C](OC)c1ccccc1 + methoxy radical (C[O]),3.423
C-O,C=C(C)CC([O])(OC)c1ccccc1 + methyl radical ([CH3]),3.608
C-H,C=C(C)[CH]C(OC)(OC)c1ccccc1 + hydrogen atom ([H]),3.810
C-H,[CH2]C(=C)CC(OC)(OC)c1ccccc1 + hydrogen atom ([H]),3.856
C-H,[CH2]OC(CC(=C)C)(OC)c1ccccc1 + hydrogen atom ([H]),4.213
C-C,C=[C]CC(OC)(OC)c1ccccc1 + methyl radical ([CH3]),4.296
C-C,C=[C]C + [CH2]C(OC)(OC)c1ccccc1,4.299
C-C,C=C(C)C[C](OC)OC + phenyl radical ([c]1ccccc1),4.315
C-H,[CH]=C(C)CC(OC)(OC)c1ccccc1 + hydrogen atom ([H]),4.866
C-H,C=C(C)CC(OC)(OC)c1c[c]ccc1 + hydrogen atom ([H]),4.877
C-H,C=C(C)CC(OC)(OC)c1cc[c]cc1 + hydrogen atom ([H]),4.893
C-H,C=C(C)CC(OC)(OC)c1[c]cccc1 + hydrogen atom ([H]),4.917

**C=CC(C)(OC)OC**

bond,radicals formed,bond dissociation enthalpy (eV)
C-O,C=C[C](C)OC + methoxy radical (C[O]),3.289
C-C,C=C[C](OC)OC + methyl radical ([CH3]),3.327
C-O,C=CC(C)([O])OC + methyl radical ([CH3]),3.646
C-H,[CH2]OC(C)(C=C)OC + hydrogen atom ([H]),4.193
C-C,vinyl radical ([CH]=C) + CO[C](C)OC,4.223
C-H,[CH2]C(C=C)(OC)OC + hydrogen atom ([H]),4.461
C-H,C=[C]C(C)(OC)OC + hydrogen atom ([H]),4.790
C-H,[CH]=CC(C)(OC)OC + hydrogen atom ([H]),4.827

**C=CC(CC(C)=O)(OC)OC**

bond,radicals formed,bond dissociation enthalpy (eV)
C-C,C=C[C](OC)OC + [CH2]C(C)=O,3.008
C-O,C=C[C](CC(C)=O)OC + methoxy radical (C[O]),3.218
C-C,[CH2]C(C=C)(OC)OC + acetyl radical (C[C]=O),3.613
C-O,C=CC([O])(CC(C)=O)OC + methyl radical ([CH3]),3.627
C-C,C=CC(C[C]=O)(OC)OC + methyl radical ([CH3]),3.671
C-C,vinyl radical ([CH]=C) + CO[C](CC(C)=O)OC,4.131
C-H,[CH2]C(=O)CC(C=C)(OC)OC + hydrogen atom ([H]),4.145
C-H,C=CC([CH]C(C)=O)(OC)OC + hydrogen atom ([H]),4.149
C-H,[CH2]OC(C=C)(CC(C)=O)OC + hydrogen atom ([H]),4.168
C-H,C=[C]C(CC(C)=O)(OC)OC + hydrogen atom ([H]),4.793
C-H,[CH]=CC(CC(C)=O)(OC)OC + hydrogen atom ([H]),4.837

**C=CC(CN(C)C)(OC)OC**

bond,radicals formed,bond dissociation enthalpy (eV)
C-C,C=C[C](OC)OC + [CH2]N(C)C,2.856
C-O,C=C[C](CN(C)C)OC + methoxy radical (C[O]),3.152
C-N,C=CC(C[N]C)(OC)OC + methyl radical ([CH3]),3.395
C-N,[CH2]C(C=C)(OC)OC + C[N]C,3.399
C-H,C=CC([CH]N(C)C)(OC)OC + hydrogen atom ([H]),3.971
C-H,[CH2]N(C)CC(C=C)(OC)OC + hydrogen atom ([H]),3.981
C-C,vinyl radical ([CH]=C) + CO[C](CN(C)C)OC,4.148
C-H,[CH2]OC(C=C)(CN(C)C)OC + hydrogen atom ([H]),4.160
C-H,C=[C]C(CN(C)C)(OC)OC + hydrogen atom ([H]),4.805
C-H,[CH]=CC(CN(C)C)(OC)OC + hydrogen atom ([H]),4.829

**C=CCC(C=C)(OC)OC**

bond,radicals formed,bond dissociation enthalpy (eV)
C-C,allyl radical ([CH2]C=C) + C=C[C](OC)OC,2.657
C-O,C=CC[C](C=C)OC + methoxy radical (C[O]),3.317
C-O,C=CCC([O])(C=C)OC + methyl radical ([CH3]),3.621
C-H,C=C[CH]C(C=C)(OC)OC + hydrogen atom ([H]),3.709
C-H,[CH2]OC(C=C)(CC=C)OC + hydrogen atom ([H]),4.199
C-C,C=CC[C](OC)OC + vinyl radical ([CH]=C),4.212
C-C,vinyl radical ([CH]=C) + [CH2]C(C=C)(OC)OC,4.386
C-H,C=[C]CC(C=C)(OC)OC + hydrogen atom ([H]),4.682
C-H,C=[C]C(CC=C)(OC)OC + hydrogen atom ([H]),4.782
C-H,[CH]=CC(CC=C)(OC)OC + hydrogen atom ([H]),4.819
C-H,[CH]=CCC(C=C)(OC)OC + hydrogen atom ([H]),4.840

**C=CCC(CC=O)(OC)OC**

bond,radicals formed,bond dissociation enthalpy (eV)
C-C,allyl radical ([CH2]C=C) + CO[C](CC=O)OC,3.118
C-C,C=CC[C](OC)OC + [CH2]C=O,3.461
C-O,C=CCC([O])(CC=O)OC + methyl radical ([CH3]),3.594
C-C,[CH2]C(CC=C)(OC)OC + formyl radical ([CH]=O),3.635
C-O,C=CC[C](CC=O)OC + methoxy radical (C[O]),3.869
C-H,C=CCC(C[C]=O)(OC)OC + hydrogen atom ([H]),3.876
C-H,C=C[CH]C(CC=O)(OC)OC + hydrogen atom ([H]),3.943
C-H,C=CCC([CH]C=O)(OC)OC + hydrogen atom ([H]),4.047
C-H,[CH2]OC(CC=C)(CC=O)OC + hydrogen atom ([H]),4.199
C-C,vinyl radical ([CH]=C) + [CH2]C(CC=O)(OC)OC,4.394
C-H,C=[C]CC(CC=O)(OC)OC + hydrogen atom ([H]),4.695
C-H,[CH]=CCC(CC=O)(OC)OC + hydrogen atom ([H]),4.847